Computed electron affinities of radicals (isolated molecules, 298.15 K, ±2 kJ/mol)

radical	anion	electron affinity (kJ/mol)
CN(CC(C)(C)C)C(=O)[CH]S	CN(CC(C)(C)C)C(=O)[CH-]S	146.6
O=C1OCC[C]1c1cccs1	O=C1OCC[C-]1c1cccs1	185.3
CN(CC(C)(C)C)C(=O)C[S]	CN(CC(C)(C)C)C(=O)C[S-]	242.2